Bond dissociation enthalpy by substituent, calculated (gas phase, 298.15 K, from a machine-learned potential, ±0.5 kcal/mol):

substituent: molecule; product; bond dissociation enthalpy (kcal/mol)
methyl: Cc1cscc1C1CC1; Cc1cs[c]c1C1CC1 + [H]; 117.5
H: c1cc(C2CC2)cs1; [c]1sccc1C1CC1 + [H]; 117.5
acetyl: CC(=O)c1cscc1C1CC1; CC(=O)c1cs[c]c1C1CC1 + [H]; 117.7
phenyl: c1ccc(-c2cscc2C2CC2)cc1; [c]1scc(-c2ccccc2)c1C1CC1 + [H]; 117.7
hydroxy: Oc1cscc1C1CC1; Oc1cs[c]c1C1CC1 + [H]; 117.8

4-chlorophenyl: Clc1ccc(CCCc2ccc(Cl)cc2)cc1; Clc1ccc([CH]CCc2ccc(Cl)cc2)cc1 + [H]; 87.1
cyclopropyl: Clc1ccc(CCCC2CC2)cc1; Clc1ccc(CC[CH]C2CC2)cc1 + [H]; 97.2
chloro: ClCCCc1ccc(Cl)cc1; Cl[CH]CCc1ccc(Cl)cc1 + [H]; 98.0
methyl: CCCCc1ccc(Cl)cc1; C[CH]CCc1ccc(Cl)cc1 + [H]; 98.8
trifluoromethoxy: FC(F)(F)OCCCc1ccc(Cl)cc1; FC(F)(F)O[CH]CCc1ccc(Cl)cc1 + [H]; 99.4

amino: NCc1cccc(O)c1; N[CH]c1cccc(O)c1 + [H]; 80.6
4-cyanophenyl: N#Cc1ccc(Cc2cccc(O)c2)cc1; N#Cc1ccc([CH]c2cccc(O)c2)cc1 + [H]; 82.8
methylthio: CSCc1cccc(O)c1; CS[CH]c1cccc(O)c1 + [H]; 84.0
chloro: Oc1cccc(CCl)c1; Oc1cccc([CH]Cl)c1 + [H]; 86.5
carboxymethyl: O=C(O)CCc1cccc(O)c1; O=C(O)C[CH]c1cccc(O)c1 + [H]; 88.8